**Calculated geometry and vibrations of Cc1ccc(C#[N+][O-])cc1, C8H7NO (isolated molecules, Å, at the energy minimum)**

Harmonic vibrations (cm^-1): 13, 38, 59, 171, 312, 345, 366, 409, 420, 464, 491, 502, 651, 652, 715, 817, 829, 851, 968, 987, 1010, 1039, 1065, 1115, 1132, 1204, 1244, 1304, 1340, 1414, 1420, 1437, 1497, 1499, 1555, 1609, 1659, 2392, 3042, 3110, 3133, 3181, 3183, 3206, 3208
Zero-point energy: 341.3 kJ/mol
Entropy at 298.15 K (vibrations below 60 cm^-1 counted as 60): 401.1 J/(mol K)
Rotational constants (GHz): 5.552, 0.601, 0.544

17
Cc1ccc(C#[N+][O-])cc1
H -2.421 -1.308 -2.024
C -1.038 -0.739 -0.481
H -1.875 -2.640 -1.013
C -2.160 -1.587 -1.005
H 0.211 0.485 2.438
H -3.048 -1.490 -0.384
O 3.982 2.862 1.861
H -1.660 -0.865 1.568
C -0.919 -0.474 0.883
C 1.091 0.801 0.505
C 0.130 0.285 1.379
C -0.075 -0.215 -1.344
C 2.175 1.584 1.007
H -0.153 -0.403 -2.406
C 0.981 0.547 -0.865
H 1.719 0.948 -1.544
N 3.060 2.208 1.426